Conformers, computed (gas phase, atoms numbered as in the SMILES, hydrogens last, ±0.1 kcal/mol)

CC(=O)C[C@]12CCC[C@H](C(F)(F)F)S[C@@H]1c1cncnc1CO2:

| conformer | shape | energy above the lowest (kcal/mol) |
| --- | --- | --- |
| 1 | C1-C2-C4-C5 -76°; C2-C4-C5-C6 -44°; C8-C9-C10-F11 50° | 0.00 |
| 2 | C1-C2-C4-C5 80°; C2-C4-C5-C6 -65°; C8-C9-C10-F11 -70° | 1.60 |
| 3 | C1-C2-C4-C5 -179°; C2-C4-C5-C6 -60°; C8-C9-C10-F11 55° | 1.64 |
| 4 | C1-C2-C4-C5 -154°; C2-C4-C5-C6 -70°; C8-C9-C10-F11 -56° | 2.24 |
| 5 | C1-C2-C4-C5 -96°; C2-C4-C5-C6 84°; C8-C9-C10-F11 -64° | 2.58 |

CC(=O)C[C@]12CCC[C@@H](C(F)(F)F)S[C@@H]1c1cncnc1CO2:

| conformer | shape | energy above the lowest (kcal/mol) |
| --- | --- | --- |
| 1 | C1-C2-C4-C5 -80°; C2-C4-C5-C6 -47°; C8-C9-C10-F11 67° | 0.00 |
| 2 | C1-C2-C4-C5 -152°; C2-C4-C5-C6 -70°; C8-C9-C10-F11 -172° | 0.66 |
| 3 | C1-C2-C4-C5 76°; C2-C4-C5-C6 -70°; C8-C9-C10-F11 67° | 1.03 |
| 4 | C1-C2-C4-C5 146°; C2-C4-C5-C6 167°; C8-C9-C10-F11 -172° | 1.42 |
| 5 | C1-C2-C4-C5 -148°; C2-C4-C5-C6 152°; C8-C9-C10-F11 -52° | 2.13 |

Fc1ccc([C@H]2C[C@H]2/C=C/[C@@H]2CO2)cc1:

| conformer | shape | energy above the lowest (kcal/mol) |
| --- | --- | --- |
| 1 | C4-C5-C6-C7 37°; C7-C8-C9-C10 -146°; C9-C10-C11-C12 -153° | 0.00 |
| 2 | C4-C5-C6-C7 -146°; C7-C8-C9-C10 -150°; C9-C10-C11-C12 66° | 0.68 |
| 3 | C4-C5-C6-C7 -143°; C7-C8-C9-C10 -152°; C9-C10-C11-C12 66° | 0.69 |

C=C[C@H](CO)OC(=O)CCC(=O)O:

| conformer | shape | energy above the lowest (kcal/mol) |
| --- | --- | --- |
| 1 | C1-C2-C3-C4 122°; C2-C3-C4-O5 -64°; C3-C4-O5-H20 -78°; C2-C3-O6-C7 -163°; C3-O6-C7-O8 7°; hydrogen bond O5-H···O12 2.13 Å | 0.00 |
| 2 | C1-C2-C3-C4 -10°; C2-C3-C4-O5 -173°; C3-C4-O5-H20 -36°; C2-C3-O6-C7 -146°; C3-O6-C7-O8 -1°; hydrogen bond O5-H···O8 2.14 Å | 2.00 |
| 3 | C1-C2-C3-C4 -103°; C2-C3-C4-O5 -57°; C3-C4-O5-H20 62°; C2-C3-O6-C7 -165°; C3-O6-C7-O8 10°; hydrogen bond O13-H···O5 2.13 Å | 2.85 |
| 4 | C1-C2-C3-C4 -1°; C2-C3-C4-O5 178°; C3-C4-O5-H20 60°; C2-C3-O6-C7 -79°; C3-O6-C7-O8 0° | 3.00 |
| 5 | C1-C2-C3-C4 -124°; C2-C3-C4-O5 -58°; C3-C4-O5-H20 -61°; C2-C3-O6-C7 -149°; C3-O6-C7-O8 -6° | 3.17 |

N#Cc1nccc(B(O)O)n1:

| conformer | shape | energy above the lowest (kcal/mol) |
| --- | --- | --- |
| 1 | C6-C7-B8-O9 -180°; C7-B8-O9-H14 0°; C7-B8-O10-H15 -180°; hydrogen bond O9-H···N11 2.30 Å | 0.00 |
| 2 | C6-C7-B8-O9 179°; C7-B8-O9-H14 0°; C7-B8-O10-H15 -1°; hydrogen bond O9-H···N11 2.24 Å | 4.43 |
| 3 | C6-C7-B8-O9 179°; C7-B8-O9-H14 180°; C7-B8-O10-H15 180° | 7.39 |

15
N#Cc1nccc(B(O)O)n1 conformer 1, 0.00 kcal/mol
N 1.7907 1.3891 -3.6016
C 1.1721 1.2427 -2.6358
C 0.4028 1.0458 -1.4237
N -0.4416 2.0235 -1.0968
C -1.1407 1.8231 0.0212
C -0.9990 0.6755 0.7893
C -0.0894 -0.2838 0.3571
B 0.2007 -1.6461 1.1056
O 1.1129 -2.5026 0.5990
O -0.4829 -1.9094 2.2448
N 0.6233 -0.0919 -0.7703
H -1.8305 2.6089 0.2983
H -1.5704 0.5241 1.6926
H 1.4929 -2.1453 -0.2117
H -0.2410 -2.7535 2.6321

15
N#Cc1nccc(B(O)O)n1 conformer 2, 4.43 kcal/mol
N 3.1876 -1.9703 -1.9763
C 2.3659 -1.2548 -1.5896
C 1.3351 -0.3641 -1.0969
N 1.2512 0.8251 -1.6943
C 0.2980 1.6283 -1.2252
C -0.5450 1.2515 -0.1879
C -0.3763 -0.0117 0.3703
B -1.2315 -0.6324 1.5634
O -0.9409 -1.8824 1.9658
O -2.2329 0.0309 2.1920
N 0.5860 -0.8296 -0.1022
H 0.2143 2.5978 -1.6976
H -1.3067 1.9331 0.1639
H -0.2139 -2.2383 1.4430
H -2.3908 0.9170 1.8715

15
N#Cc1nccc(B(O)O)n1 conformer 3, 7.39 kcal/mol
N -1.4786 -0.9605 4.0273
C -0.9914 -0.4989 3.0859
C -0.3816 0.0793 1.9041
N 0.2602 1.2354 2.0881
C 0.8130 1.7534 0.9924
C 0.7239 1.1324 -0.2457
C 0.0305 -0.0736 -0.3234
B -0.1207 -0.8510 -1.6916
O -0.7835 -2.0294 -1.6896
O 0.4457 -0.2480 -2.7751
N -0.5324 -0.6079 0.7767
H 1.3385 2.6906 1.1190
H 1.1756 1.5645 -1.1257
H -0.8551 -2.4694 -2.5372
H 0.3561 -0.7170 -3.6053

CS[C@]12CS[C@](C)(O)[C@H]1OCC[C@](N)(CO)C2:

| conformer | shape | energy above the lowest (kcal/mol) |
| --- | --- | --- |
| 1 | C1-S2-C3-C4 167°; S5-C6-O8-H26 -46°; C12-C13-N14-H32 60°; C12-C13-C15-O16 64°; C13-C15-O16-H36 39°; hydrogen bond N14-H···O10 2.20 Å; hydrogen bond O16-H···N14 2.16 Å | 0.00 |
| 2 | C1-S2-C3-C4 -38°; S5-C6-O8-H26 -55°; C12-C13-N14-H32 177°; C12-C13-C15-O16 64°; C13-C15-O16-H36 39°; hydrogen bond N14-H···O10 2.20 Å; hydrogen bond O16-H···N14 2.15 Å | 1.88 |
| 3 | C1-S2-C3-C4 167°; S5-C6-O8-H26 -47°; C12-C13-N14-H32 71°; C12-C13-C15-O16 -178°; C13-C15-O16-H36 -166°; hydrogen bond N14-H···O10 2.21 Å | 2.01 |
| 4 | C1-S2-C3-C4 -179°; S5-C6-O8-H26 -52°; C12-C13-N14-H32 170°; C12-C13-C15-O16 63°; C13-C15-O16-H36 39°; hydrogen bond O16-H···N14 2.15 Å | 3.45 |
| 5 | C1-S2-C3-C4 -64°; S5-C6-O8-H26 -46°; C12-C13-N14-H32 169°; C12-C13-C15-O16 178°; C13-C15-O16-H36 -71° | 4.41 |